Geometry and vibrations (calculated, gas phase, Å, at the energy minimum)

**C1CC[C@@H]2CNCO[C@@H]2OC1, C8H15NO2**

26
C8H15NO2
C -2.22 -1.16 0.33
C -1.15 -1.33 1.41
C -0.31 -0.07 1.61
C 0.85 0.15 0.63
C 1.17 1.64 0.50
N 2.17 1.93 -0.52
C 1.76 1.33 -1.76
O 1.56 -0.09 -1.68
C 0.57 -0.44 -0.75
O -0.70 -0.03 -1.23
C -1.69 -1.03 -1.09
H -2.81 -0.27 0.56
H -2.91 -2.01 0.35
H -1.66 -1.55 2.35
H -0.52 -2.19 1.19
H -0.98 0.80 1.56
H 0.11 -0.07 2.62
H 1.74 -0.37 1.00
H 1.51 2.03 1.46
H 0.26 2.17 0.23
H 3.07 1.55 -0.25
H 2.53 1.46 -2.52
H 0.84 1.80 -2.09
H 0.60 -1.53 -0.72
H -2.50 -0.75 -1.77
H -1.28 -1.99 -1.43

Frequencies (harmonic, cm-1): 92, 133, 177, 260, 273, 301, 345, 389, 402, 457, 478, 502, 579, 625, 653, 785, 819, 840, 890, 901, 935, 947, 958, 990, 1015, 1030, 1056, 1099, 1109, 1114, 1142, 1174, 1186, 1203, 1230, 1243, 1268, 1292, 1318, 1322, 1352, 1361, 1376, 1379, 1399, 1401, 1404, 1413, 1419, 1437, 1481, 1490, 1498, 1500, 1502, 1512, 1518, 3001, 3016, 3022, 3025, 3026, 3037, 3042, 3059, 3069, 3075, 3077, 3091, 3100, 3145, 3518
Zero-point energy: 6.403 eV
Entropy at 298.15 K (vibrations below 60 cm^-1 counted as 60): 390.7 J/(mol K)
Rotational constants (GHz): 2.087, 0.909, 0.723

**C1CC[C@@H]2CNN[C@@H]2CC1, C8H16N2**

26
C8H16N2
C 2.29 0.44 -0.52
C 1.72 -0.95 -0.77
C 0.22 -0.98 -1.09
C -0.69 -0.91 0.13
C -2.16 -1.14 -0.24
N -2.97 -0.23 0.58
N -2.14 0.91 0.81
C -0.75 0.44 0.90
C 0.20 1.54 0.48
C 1.68 1.20 0.66
H 3.37 0.34 -0.35
H 2.17 1.04 -1.42
H 1.91 -1.59 0.09
H 2.26 -1.39 -1.61
H -0.01 -1.91 -1.61
H -0.03 -0.17 -1.79
H -0.37 -1.69 0.83
H -2.49 -2.17 -0.10
H -2.32 -0.87 -1.29
H -3.13 -0.64 1.49
H -2.23 1.49 -0.02
H -0.56 0.23 1.96
H 0.02 1.82 -0.56
H -0.04 2.42 1.08
H 1.81 0.62 1.58
H 2.25 2.12 0.79

Frequencies (harmonic, cm-1): 34, 155, 227, 251, 268, 318, 342, 387, 418, 499, 510, 648, 678, 732, 823, 842, 860, 863, 896, 922, 943, 961, 1005, 1020, 1042, 1064, 1069, 1082, 1101, 1133, 1140, 1188, 1200, 1227, 1237, 1275, 1287, 1308, 1316, 1322, 1347, 1364, 1382, 1388, 1393, 1401, 1402, 1410, 1442, 1487, 1490, 1491, 1501, 1504, 1509, 1526, 3008, 3012, 3014, 3015, 3017, 3021, 3027, 3038, 3056, 3063, 3065, 3071, 3075, 3102, 3474, 3507
Zero-point energy: 6.583 eV
Entropy at 298.15 K (vibrations below 60 cm^-1 counted as 60): 383.2 J/(mol K)
Rotational constants (GHz): 2.436, 1.044, 0.793

**C1CC[C@@H]2CNN[C@H]2CC1, C8H16N2**

26
C8H16N2
C -0.91 -1.40 -1.47
C -1.85 -0.27 -1.05
C -1.19 0.99 -0.50
C -0.20 0.76 0.63
C 0.34 2.06 1.26
N 1.82 1.98 1.24
N 2.17 0.61 0.99
C 1.08 0.06 0.17
C 1.08 -1.46 0.20
C -0.23 -2.10 -0.28
H -1.50 -2.14 -2.01
H -0.16 -1.04 -2.18
H -2.46 0.02 -1.91
H -2.54 -0.66 -0.30
H -0.65 1.51 -1.31
H -1.97 1.68 -0.17
H -0.68 0.15 1.41
H 0.00 2.17 2.29
H 0.01 2.94 0.71
H 2.17 2.49 0.44
H 2.16 0.15 1.89
H 1.28 0.39 -0.86
H 1.91 -1.82 -0.40
H 1.27 -1.79 1.23
H -0.02 -3.14 -0.55
H -0.94 -2.14 0.54

Frequencies (harmonic, cm-1): 70, 117, 192, 226, 277, 303, 341, 364, 442, 476, 514, 636, 734, 752, 805, 818, 854, 868, 898, 918, 938, 967, 993, 1033, 1047, 1054, 1077, 1086, 1115, 1139, 1154, 1174, 1197, 1228, 1246, 1264, 1290, 1304, 1316, 1335, 1337, 1350, 1377, 1386, 1392, 1396, 1404, 1412, 1442, 1487, 1491, 1496, 1501, 1510, 1516, 1524, 2999, 3005, 3015, 3017, 3023, 3024, 3032, 3047, 3058, 3064, 3068, 3073, 3084, 3092, 3472, 3523
Zero-point energy: 6.582 eV
Entropy at 298.15 K (vibrations below 60 cm^-1 counted as 60): 386.4 J/(mol K)
Rotational constants (GHz): 2.263, 1.102, 0.812

**C1CC[C@@H]2CO[C@H]3CNC[C@@]23OC1, C10H17NO2**

30
C10H17NO2
C -0.52 -1.23 -2.43
C 0.38 -2.03 -1.50
C -0.15 -2.05 -0.06
C 0.24 -0.85 0.79
C -0.49 -0.85 2.13
O -0.44 0.49 2.58
C -0.72 1.30 1.44
C 0.08 2.58 1.57
N 1.42 2.24 1.10
C 1.15 1.43 -0.09
C -0.10 0.56 0.22
O -1.06 0.56 -0.82
C -0.57 0.25 -2.12
H -1.53 -1.63 -2.39
H -0.18 -1.34 -3.47
H 1.40 -1.63 -1.52
H 0.44 -3.05 -1.87
H -1.24 -2.13 -0.09
H 0.22 -2.94 0.45
H 1.31 -0.88 0.98
H -1.53 -1.17 1.99
H -0.02 -1.47 2.89
H -1.80 1.43 1.30
H 0.09 2.95 2.59
H -0.34 3.35 0.92
H 1.86 1.66 1.80
H 2.03 0.86 -0.38
H 0.89 2.12 -0.90
H -1.25 0.75 -2.81
H 0.42 0.69 -2.27

Frequencies (harmonic, cm-1): 42, 144, 171, 204, 246, 269, 284, 315, 365, 377, 424, 437, 479, 527, 581, 624, 638, 699, 783, 827, 850, 860, 884, 896, 941, 961, 964, 982, 1002, 1012, 1031, 1049, 1078, 1085, 1105, 1122, 1125, 1131, 1171, 1180, 1191, 1224, 1230, 1248, 1260, 1286, 1298, 1310, 1324, 1336, 1349, 1357, 1366, 1375, 1382, 1399, 1403, 1408, 1424, 1471, 1480, 1485, 1494, 1496, 1498, 1511, 1519, 2988, 3016, 3020, 3026, 3027, 3033, 3044, 3046, 3059, 3068, 3073, 3076, 3094, 3110, 3111, 3134, 3497
Zero-point energy: 7.341 eV
Entropy at 298.15 K (vibrations below 60 cm^-1 counted as 60): 417.5 J/(mol K)
Rotational constants (GHz): 1.390, 0.719, 0.581